# Electron affinities of radicals, computed (gas phase, 298.15 K, machine-learned potential, ±0.5 kcal/mol)

| radical | anion | electron affinity (kcal/mol) |
| --- | --- | --- |
| CN(C)c1cocc1C([NH])=O | CN(C)c1cocc1C([NH-])=O | 69.1 |